Geometry, calculated (gas phase, Å, at the energy minimum)

N[C@H](C(=O)O[C@@H]1CCCS[C@H]1F)c1ccn(/C=N\O)c1, C12H16FN3O3S:

Rotational constants (GHz): 0.397, 0.244, 0.180

36
N[C@H](C(=O)O[C@@H]1CCCS[C@H]1F)c1ccn(/C=N\O)c1 C12H16FN3O3S
N 2.034 -0.847 -3.156
C 1.582 -0.265 -1.904
C 1.604 -1.339 -0.835
O 1.494 -2.519 -1.048
O 1.671 -0.785 0.383
C 1.382 -1.653 1.490
C -0.111 -1.923 1.587
C -0.934 -0.654 1.777
C -0.580 0.056 3.073
S 1.147 0.605 3.115
C 1.946 -0.940 2.710
F 1.859 -1.847 3.761
C 0.182 0.289 -1.899
C -1.007 -0.412 -2.278
C -2.057 0.426 -2.052
N -1.570 1.620 -1.543
C -2.432 2.658 -1.218
N -2.206 3.811 -0.721
O -0.850 4.045 -0.472
C -0.189 1.526 -1.450
H 1.674 -0.317 -3.936
H 1.683 -1.795 -3.228
H 2.264 0.528 -1.592
H 1.926 -2.588 1.359
H -0.419 -2.452 0.686
H -0.267 -2.599 2.430
H -1.993 -0.919 1.799
H -0.782 0.021 0.932
H -1.163 0.967 3.200
H -0.764 -0.587 3.934
H 2.998 -0.704 2.556
H -1.068 -1.414 -2.666
H -3.114 0.295 -2.207
H -3.471 2.447 -1.419
H -0.865 4.931 -0.103
H 0.397 2.335 -1.062

OC[C@H]1CC[C@H](O)C1, C6H12O2:

Rotational constants (GHz): 3.989, 1.381, 1.297

20
OC[C@H]1CC[C@H](O)C1 C6H12O2
O 1.988 -0.720 -1.410
C 0.736 -0.342 -1.971
C -0.287 0.061 -0.921
C -0.593 -1.070 0.093
C -0.075 -0.561 1.442
C -0.266 0.947 1.344
O -1.648 1.298 1.415
C 0.194 1.252 -0.069
H 1.863 -1.544 -0.936
H 0.339 -1.150 -2.592
H 0.955 0.503 -2.623
H -1.203 0.328 -1.449
H -1.667 -1.238 0.147
H -0.139 -2.022 -0.192
H -0.593 -0.997 2.298
H 0.991 -0.770 1.552
H 0.299 1.498 2.099
H -1.981 1.029 2.272
H 1.284 1.291 -0.084
H -0.196 2.207 -0.415

OC[C@H]1CC[C@@H](O)C1, C6H12O2:

Rotational constants (GHz): 2.924, 1.865, 1.568

20
OC[C@H]1CC[C@@H](O)C1 C6H12O2
O 0.147 1.601 1.395
C -0.767 0.539 1.673
C -0.688 -0.465 0.542
C -1.078 0.151 -0.824
C -0.040 -0.382 -1.812
C 1.237 -0.451 -0.978
O 1.823 0.829 -0.811
C 0.737 -1.038 0.342
H 0.163 2.207 2.135
H -1.783 0.935 1.754
H -0.504 0.058 2.619
H -1.376 -1.272 0.797
H -1.004 1.237 -0.769
H -2.100 -0.095 -1.107
H -0.308 -1.391 -2.138
H 0.086 0.244 -2.693
H 2.001 -1.073 -1.443
H 1.351 1.283 -0.103
H 1.411 -0.795 1.163
H 0.692 -2.124 0.256